**Calculated reaction enthalpies from bond strengths (isolated molecules, 298.15 K, bond dissociation enthalpies in kJ/mol, ±3 kJ/mol)**

CC(C)(C)c1cc(CN)cc(C(=O)O)c1 + N -> NCN + CC(C)(C)c1cccc(C(=O)O)c1: ΔH 33.1 kJ/mol
  broken: C-C in CC(C)(C)c1cc(CN)cc(C(=O)O)c1 398.7, N-H in N 448.6
  formed: C-N in NCN 342.5, C-H in CC(C)(C)c1cccc(C(=O)O)c1 471.7